Calculated enthalpies of isomers (isolated molecules, 298.15 K)

**C11H7F3O (±0.03 eV)**

| isomer | relative enthalpy (eV) |
| --- | --- |
| Oc1cccc2ccc(C(F)(F)F)cc12 | 0.000 |
| Oc1ccc2cccc(C(F)(F)F)c2c1 | 0.037 |
| FC(F)(F)Oc1cccc2ccccc12 | 0.190 |
| Oc1ccc(C(F)F)c2c(F)cccc12 | 0.653 |
| C=Cc1cc2ccc(C(F)(F)F)cc2o1 | 0.973 |
| C=Cc1ccc2cc(C(F)(F)F)oc2c1 | 1.252 |
| O=C=C/C=C/c1ccc(C(F)(F)F)cc1 | 1.554 |
| C#Cc1cccc(C(=O)CC(F)(F)F)c1 | 2.037 |
| O=CC=C=Cc1ccc(C(F)(F)F)cc1 | 2.084 |
| C#CCC(=O)c1cccc(C(F)(F)F)c1 | 2.179 |
| C=Cc1ccccc1C#COC(F)(F)F | 3.222 |

**C12H17FNOP (±0.011 eV)**

| isomer | relative enthalpy (eV) |
| --- | --- |
| CO/C(Cc1ccc(F)cc1)=N/CP(C)C | 0.000 |
| CO/C(Cc1ccc(F)cc1)=N\CP(C)C | 0.206 |

**C13H13F2N5O (±0.013 eV)**

| isomer | relative enthalpy (eV) |
| --- | --- |
| Cn1nc(F)c(F)c1/C(CN)=N/c1cccc(C(N)=O)c1 | 0.000 |
| Cn1nc(F)c(F)c1/C(CN)=N\c1cccc(C(N)=O)c1 | 0.048 |

**C11H14ClNS (±0.03 eV)**

| isomer | relative enthalpy (eV) |
| --- | --- |
| CSCN(C)/C=C/c1ccc(Cl)cc1 | 0.000 |
| CS/C=C/N(C)Cc1ccc(Cl)cc1 | 0.177 |